Computed isomers (gas phase, 298.15 K)

**C15H12O3 (±0.03 eV)**

isomer	relative enthalpy (eV)
O=Cc1cccc(C(=O)OCc2ccccc2)c1	0.000
COC(=O)c1cc(C=O)ccc1-c1ccccc1	0.040
Cc1ccc(C(=O)C(=O)Oc2ccccc2)cc1	0.225
O=C(Cc1ccccc1)C(=O)Oc1ccccc1	0.343

**C7H11NO (±0.008 eV)**

isomer	relative enthalpy (eV)
O=C[C@H]1C[N@]1C1CCC1	0.000
O=C[C@H]1C[N@@]1C1CCC1	0.126